Molecules in contact, computed (isolated molecules, best geometry found, against the relaxed molecules far apart, from a machine-learned potential, ±0.4 kJ/mol)

| pair | energy gained on contact (kJ/mol) | closest contact |
| --- | --- | --- |
| N=C(CN)CO with C | 8 | H···H 2.48 Å |
| NO with O=S=O | 34 | H···O 1.92 Å |

19
N=C(CN)CO and C, energy gained on contact 8 kJ/mol
N 0.4013 1.1745 -1.4833
C 0.8558 0.5566 -0.4729
C 0.5161 0.8763 0.9632
N -0.6010 1.8040 1.0447
C 1.8022 -0.5876 -0.7106
O 2.1005 -0.7467 -2.0685
H -0.2211 1.9219 -1.1757
H 1.3933 1.3428 1.4155
H 0.3554 -0.0673 1.4968
H -1.4794 1.3115 0.9548
H -0.6115 2.2764 1.9360
H 1.3446 -1.4998 -0.3099
H 2.7209 -0.4150 -0.1393
H 1.5639 -0.0802 -2.5227
C -2.0270 -1.5712 0.2144
H -2.1564 -1.0697 1.1709
H -1.3536 -2.4146 0.3391
H -2.9912 -1.9287 -0.1344
H -1.6128 -0.8832 -0.5181

8
NO and O=S=O, energy gained on contact 34 kJ/mol
N -0.2136 0.8822 -0.3643
O -1.3141 0.0930 -0.7727
H 0.3365 1.0492 -1.2002
H -0.6043 1.7672 -0.0619
H -1.2212 -0.7048 -0.2265
O -0.1251 -1.5168 1.1196
S 1.0210 -0.6434 1.1898
O 2.1208 -0.9266 0.3163